## Electron affinities of radicals, computed (gas phase, 298.15 K, from a machine-learned potential, ±0.5 kcal/mol)

radical: anion; electron affinity (kcal/mol)
CN(C)COC(=O)[C](O)C(N)=O: CN(C)COC(=O)[C-](O)C(N)=O; 44.4
C=CS(=O)(=O)[CH]Cc1ccc(C#N)cc1: C=CS(=O)(=O)[CH-]Cc1ccc(C#N)cc1; 59.4
[CH2]C(=O)Oc1cccc2cc(C(=O)O)[nH]c12: [CH2-]C(=O)Oc1cccc2cc(C(=O)O)[nH]c12; 59.5
O=C(O)[CH]C#CCC(=O)O: O=C(O)[CH-]C#CCC(=O)O; 62.1
C=Cc1cccnc1[S]: C=Cc1cccnc1[S-]; 62.3
C=CC(OC(=O)[CH]c1ccncc1)[N+](=O)[O-]: C=CC(OC(=O)[CH-]c1ccncc1)[N+](=O)[O-]; 68.6
CN(C)COC(=O)C([O])C(N)=O: CN(C)COC(=O)C([O-])C(N)=O; 70.5
CC(=O)Oc1cccc2c1[N]C(C(=O)O)=C2: CC(=O)Oc1cccc2cc(C(=O)O)[n-]c12; 74.7
CN(C)COC(=O)C(O)C([NH])=O: CN(C)COC(=O)C(O)C([NH-])=O; 82.3
CC(=O)Oc1cccc2cc(C([O])=O)[nH]c12: CC(=O)Oc1cccc2cc(C(=O)[O-])[nH]c12; 92.6
[O]C(=O)CC#CCC(=O)O: O=C([O-])CC#CCC(=O)O; 101.7